## Conformers (calculated, isolated molecules, atoms numbered as in the SMILES, hydrogens last, from a machine-learned potential, ±0.1 kcal/mol)

### C=C[C@@H]1CCCC[C@@H]1/N=N/c1cnsc1

conformer: shape | ΔE (kcal/mol)
1: C1-C2-C3-C4 -121°; C7-C8-N9-N10 112°; N9-N10-C11-C12 1°; C2 on C3 equatorial; N9 on C8 axial | 0.00
2: C1-C2-C3-C4 0°; C7-C8-N9-N10 125°; N9-N10-C11-C12 -177°; C2 on C3 equatorial; N9 on C8 axial | 0.39
3: C1-C2-C3-C4 -112°; C7-C8-N9-N10 128°; N9-N10-C11-C12 -5°; C2 on C3 axial; N9 on C8 equatorial | 0.95
4: C1-C2-C3-C4 -14°; C7-C8-N9-N10 120°; N9-N10-C11-C12 0°; C2 on C3 axial; N9 on C8 equatorial | 1.27

### C=C[C@@H]1CCCC[C@H]1/N=N/c1cnsc1

1: C1-C2-C3-C4 -120°; C7-C8-N9-N10 -116°; N9-N10-C11-C12 1°; C2 on C3 equatorial; N9 on C8 equatorial | 0.00
2: C1-C2-C3-C4 4°; C7-C8-N9-N10 -108°; N9-N10-C11-C12 180°; C2 on C3 equatorial; N9 on C8 equatorial | 0.77
3: C1-C2-C3-C4 111°; C7-C8-N9-N10 -105°; N9-N10-C11-C12 -179°; C2 on C3 equatorial; N9 on C8 equatorial | 0.97
4: C1-C2-C3-C4 -118°; C7-C8-N9-N10 63°; N9-N10-C11-C12 171°; C2 on C3 equatorial; N9 on C8 equatorial | 2.12
5: C1-C2-C3-C4 4°; C7-C8-N9-N10 72°; N9-N10-C11-C12 175°; C2 on C3 equatorial; N9 on C8 equatorial | 2.74

### C=C[C@@H]1CCCC[C@@H]2C[C@@H](OC)NC[C@@H]21

1: C1-C2-C3-C4 -117°; C9-C10-O11-C12 -168°; C7 on C8 axial; O11 on C10 equatorial; C3 on C15 equatorial | 0.00
2: C1-C2-C3-C4 127°; C9-C10-O11-C12 -167°; C7 on C8 axial; O11 on C10 equatorial; C3 on C15 equatorial | 0.63
3: C1-C2-C3-C4 10°; C9-C10-O11-C12 -73° | 2.64
4: C1-C2-C3-C4 -108°; C9-C10-O11-C12 -173°; C7 on C8 axial; O11 on C10 equatorial; C3 on C15 equatorial | 3.08
5: C1-C2-C3-C4 -112°; C9-C10-O11-C12 -76°; C7 on C8 axial; O11 on C10 equatorial; C3 on C15 equatorial | 3.15

### C=C[C@@H]1CCCC[C@@H]2C[C@H](OC)NC[C@H]21

1: C1-C2-C3-C4 -111°; C9-C10-O11-C12 168°; C7 on C8 equatorial; O11 on C10 equatorial; C3 on C15 equatorial | 0.00
2: C1-C2-C3-C4 111°; C9-C10-O11-C12 168°; C7 on C8 equatorial; O11 on C10 equatorial; C3 on C15 equatorial | 1.34
3: C1-C2-C3-C4 26°; C9-C10-O11-C12 170°; C7 on C8 equatorial; O11 on C10 equatorial; C3 on C15 equatorial | 1.73
4: C1-C2-C3-C4 -117°; C9-C10-O11-C12 169°; C7 on C8 equatorial; O11 on C10 equatorial; C3 on C15 equatorial | 2.29
5: C1-C2-C3-C4 121°; C9-C10-O11-C12 69° | 2.60

### C=C[C@@H]1CCCC[C@@H]2CCC[C@@]21OC

1: C1-C2-C3-C4 -107°; C11-C12-O13-C14 -48° | 0.00
2: C1-C2-C3-C4 -106°; C11-C12-O13-C14 -176° | 1.31
3: C1-C2-C3-C4 12°; C11-C12-O13-C14 167° | 2.39
4: C1-C2-C3-C4 -110°; C11-C12-O13-C14 178° | 2.47
5: C1-C2-C3-C4 -118°; C11-C12-O13-C14 -28° | 3.28

### C=C[C@@H]1CCCC[C@@H]2CCC[C@]21OC

1: C1-C2-C3-C4 -116°; C11-C12-O13-C14 57° | 0.00
2: C1-C2-C3-C4 -1°; C11-C12-O13-C14 56° | 0.61
3: C1-C2-C3-C4 -124°; C11-C12-O13-C14 65° | 0.81
4: C1-C2-C3-C4 -115°; C11-C12-O13-C14 -50° | 1.46
5: C1-C2-C3-C4 -133°; C11-C12-O13-C14 57° | 2.12